# Computed isomers (gas phase, 298.15 K)

## C7H12S (±0.8 kJ/mol)

isomer	enthalpy above the lowest of these (kJ/mol)
CC/C=C(\S)C1CC1	0.0
CC/C=C(/S)C1CC1	7.4

## C7H14FNO2S (±0.9 kJ/mol)

isomer	enthalpy above the lowest of these (kJ/mol)
C[C@H](NO)O[C@@H]1CS[C@@H](C)[C@@H]1F	0.0
C[C@H]1SC[C@H](O[C@H](C)NO)[C@H]1F	0.5
C[C@H](NO)O[C@@H]1CS[C@@H](C)[C@H]1F	0.7
C[C@H](NO)O[C@H]1CS[C@@H](C)[C@H]1F	5.3

## C6H8O3S (±0.8 kJ/mol)

isomer	enthalpy above the lowest of these (kJ/mol)
C[S@](=O)C1=C[C@H](C(=O)O)C1	0.0
C[S@](=O)C1=C[C@@H](C(=O)O)C1	1.6

## C8H12O2 (±0.8 kJ/mol)

isomer	enthalpy above the lowest of these (kJ/mol)
C=C[C@H]1CCC[C@@H](C=O)O1	0.0
C=C[C@H]1CCC[C@H](C=O)O1	8.3

## C10H7F3N2 (±3 kJ/mol)

isomer	enthalpy above the lowest of these (kJ/mol)
Nc1ccc2ccc(C(F)(F)F)cc2n1	0.0
Nc1ccc2ccc(C(F)(F)F)nc2c1	31.0

## C17H30N2OS (±4 kJ/mol)

isomer	enthalpy above the lowest of these (kJ/mol)
O=C(C[C@H]1CCCCCN1)[C@H]1C[C@H]2CCCN[C@@H]2CCS1	0.0
CN([C@H]1CCCCN1)[C@H]1O[C@H]2C[C@H]3CCCC[C@H]3C[C@]21S	62.3
CN([C@H]1CCC[C@H]2OCC[C@@H]21)[C@H]1CC[C@H]1N[C@H]1CCCS1	96.9

## C4H9NO2S (±0.8 kJ/mol)

isomer	enthalpy above the lowest of these (kJ/mol)
C[C@H]1N[C@@H]1S(C)(=O)=O	0.0
C[C@H]1N[C@H]1S(C)(=O)=O	11.7

## C8H13BO4 (±1 kJ/mol)

isomer	enthalpy above the lowest of these (kJ/mol)
O=C(O)C[C@H]1C=CCC[C@H]1B(O)O	0.0
O=C(O)C[C@H]1C=CCC[C@@H]1B(O)O	1.9